# Calculated reaction thermochemistry (gas phase, 298.15 K, ±0.03 eV)

reaction                                                                                                                 type                                             heat of reaction (eV)
FC(F)(F)CC=CCS + Br (hydrogen bromide) ⇌ FC(F)(F)CCC(Br)CS                                                               addition of hydrogen bromide to the C=C bond     -0.757
FC(F)(F)CC=CCS + Cl (hydrogen chloride) ⇌ FC(F)(F)CC(Cl)CCS                                                              addition of hydrogen chloride to the C=C bond    -0.587
FC(F)(F)CC=CCS + C=CC=C (1,3-butadiene) ⇌ FC(F)(F)CC1CC=CCC1CS                                                           Diels-Alder reaction with 1,3-butadiene          -1.667
FC(F)(F)CC=CCS + BrBr (bromine) ⇌ FC(F)(F)CC(Br)C(Br)CS                                                                  addition of bromine to the C=C bond              -1.118
FC(F)(F)CC=CCS + ClCl (chlorine) ⇌ FC(F)(F)C(Cl)C=CCS + Cl (hydrogen chloride)                                           chlorination of a saturated carbon               -1.065
FC(F)(F)CC=CCS + C (methane) ⇌ CC(F)(F)F + CC=CCS                                                                        exchange of groups with methane                  0.036
FC(F)(F)CC=CCS + Cl (hydrogen chloride) ⇌ FC(F)(F)CCC(Cl)CS                                                              addition of hydrogen chloride to the C=C bond    -0.674
FC(F)(F)CC=CCS + [H][H] (hydrogen) ⇌ FC(F)(F)CCCCS                                                                       hydrogenation of the C=C bond                    -1.237
Sc1ccnc(Oc2ccccc2)n1 + O[N+](=O)[O-] (nitric acid) ⇌ O=[N+]([O-])c1ccc(Oc2nccc(S)n2)cc1 + O (water)                      nitration of the aromatic ring with nitric acid  -1.320
Sc1ccnc(Oc2ccccc2)n1 + ClCl (chlorine) ⇌ Sc1ccnc(Oc2cccc(Cl)c2)n1 + Cl (hydrogen chloride)                               chlorination of the aromatic ring                -1.260
Sc1ccnc(Oc2ccccc2)n1 + O[N+](=O)[O-] (nitric acid) ⇌ O=[N+]([O-])c1ccccc1Oc1nccc(S)n1 + O (water)                        nitration of the aromatic ring with nitric acid  -1.163
Sc1ccnc(Oc2ccccc2)n1 + ClCl (chlorine) ⇌ Sc1ccnc(Oc2ccc(Cl)cc2)n1 + Cl (hydrogen chloride)                               chlorination of the aromatic ring                -1.256
COc1ccc(C(O)C=CC(=O)C(=O)O)cc1 + CO (methanol) ⇌ COc1ccc(C(O)C=CC(O)(OC)C(=O)O)cc1                                       addition of methanol to the carbonyl group       -0.401
COc1ccc(C(O)C=CC(=O)C(=O)O)cc1 + ClCl (chlorine) ⇌ COc1ccc(C(O)C=CC(=O)C(=O)O)cc1Cl + Cl (hydrogen chloride)             chlorination of the aromatic ring                -1.099
COc1ccc(C(O)C=CC(=O)C(=O)O)cc1 + Br (hydrogen bromide) ⇌ COc1ccc(C(O)CC(Br)C(=O)C(=O)O)cc1                               addition of hydrogen bromide to the C=C bond     -0.592
COc1ccc(C(O)C=CC(=O)C(=O)O)cc1 + ClCl (chlorine) ⇌ O=C(O)C(=O)C=CC(O)c1ccc(OCCl)cc1 + Cl (hydrogen chloride)             chlorination of a saturated carbon               -1.303
COc1ccc(C(O)C=CC(=O)C(=O)O)cc1 + CN (methylamine) ⇌ CN=C(C=CC(O)c1ccc(OC)cc1)C(=O)O + O (water)                          imine formation with methylamine                 -0.177
COc1ccc(C(O)C=CC(=O)C(=O)O)cc1 + O[N+](=O)[O-] (nitric acid) ⇌ COc1ccc(C(O)C=CC(=O)C(=O)O)c([N+](=O)[O-])c1 + O (water)  nitration of the aromatic ring with nitric acid  -1.199
COc1ccc(C(O)C=CC(=O)C(=O)O)cc1 + O (water) ⇌ COc1ccc(C(O)C(O)CC(=O)C(=O)O)cc1                                            addition of water to the C=C bond                -0.527
COc1ccc(C(O)C=CC(=O)C(=O)O)cc1 + C (methane) ⇌ C=CC(O)c1ccc(OC)cc1 + CC(=O)C(=O)O (pyruvic acid)                         exchange of groups with methane                  0.261
CS(=O)C=CC(O)CC#N + O (water) ⇌ CS(=O)C(O)CC(O)CC#N                                                                      addition of water to the C=C bond                -0.659
CS(=O)C=CC(O)CC#N + BrBr (bromine) ⇌ CS(=O)C(Br)C(Br)C(O)CC#N                                                            addition of bromine to the C=C bond              -1.143
CS(=O)C=CC(O)CC#N + O (water) ⇌ CS(=O)C=CC(O)CC(N)=O                                                                     addition of water to the C≡N bond                -0.882
CS(=O)C=CC(O)CC#N + Cl (hydrogen chloride) ⇌ CS(=O)CC(Cl)C(O)CC#N                                                        addition of hydrogen chloride to the C=C bond    -0.697
CS(=O)C=CC(O)CC#N + ClCl (chlorine) ⇌ CS(=O)C=CC(O)C(Cl)C#N + Cl (hydrogen chloride)                                     chlorination of a saturated carbon               -0.967
CS(=O)C=CC(O)CC#N + ClCl (chlorine) ⇌ CS(=O)C=CC(O)(Cl)CC#N + Cl (hydrogen chloride)                                     chlorination of a saturated carbon               -1.356
CS(=O)C=CC(O)CC#N + [H][H] (hydrogen) ⇌ CS(=O)CCC(O)CC#N                                                                 hydrogenation of the C=C bond                    -1.443
CS(=O)C=CC(O)CC#N + C (methane) ⇌ CC=CS(C)=O + N#CCCO                                                                    exchange of groups with methane                  0.263
CC(=O)OC(S)NC(=O)c1ccccc1 + O[N+](=O)[O-] (nitric acid) ⇌ CC(=O)OC(S)NC(=O)c1cccc([N+](=O)[O-])c1 + O (water)            nitration of the aromatic ring with nitric acid  -1.254
CC(=O)OC(S)NC(=O)c1ccccc1 + O[N+](=O)[O-] (nitric acid) ⇌ CC(=O)OC(S)NC(=O)c1ccccc1[N+](=O)[O-] + O (water)              nitration of the aromatic ring with nitric acid  -1.000
CC(=O)OC(S)NC(=O)c1ccccc1 + ClCl (chlorine) ⇌ CC(=O)OC(S)(Cl)NC(=O)c1ccccc1 + Cl (hydrogen chloride)                     chlorination of a saturated carbon               -0.986
CC(=O)OC(S)NC(=O)c1ccccc1 + C (methane) ⇌ CC (ethane) + O=COC(S)NC(=O)c1ccccc1                                           exchange of groups with methane                  0.484
CC(=O)OC(S)NC(=O)c1ccccc1 + ClCl (chlorine) ⇌ CC(=O)OC(S)NC(=O)c1cccc(Cl)c1 + Cl (hydrogen chloride)                     chlorination of the aromatic ring                -1.237
CC(=O)OC(S)NC(=O)c1ccccc1 + O (water) ⇌ CC(=O)O (acetic acid) + O=C(NC(O)S)c1ccccc1                                      hydrolysis of the C(=O)-O bond                   0.012
CC(=O)OC(S)NC(=O)c1ccccc1 + ClCl (chlorine) ⇌ O=C(CCl)OC(S)NC(=O)c1ccccc1 + Cl (hydrogen chloride)                       chlorination of a saturated carbon               -0.975
CC(=O)OC(S)NC(=O)c1ccccc1 + O (water) ⇌ CC(=O)OC(N)S + O=C(O)c1ccccc1 (benzoic acid)                                     hydrolysis of the C(=O)-N bond                   0.067
Cc1ccc(O)nc1 + O[N+](=O)[O-] (nitric acid) ⇌ Cc1cnc(O)c([N+](=O)[O-])c1 + O (water)                                      nitration of the aromatic ring with nitric acid  -1.196
Cc1ccc(O)nc1 + ClCl (chlorine) ⇌ Oc1ccc(CCl)cn1 + Cl (hydrogen chloride)                                                 chlorination of a saturated carbon               -1.175
Cc1ccc(O)nc1 + ClCl (chlorine) ⇌ Cc1ccc(O)nc1Cl + Cl (hydrogen chloride)                                                 chlorination of the aromatic ring                -1.349
Cc1ccc(O)nc1 + ClCl (chlorine) ⇌ Cc1cnc(O)c(Cl)c1 + Cl (hydrogen chloride)                                               chlorination of the aromatic ring                -1.169
Cc1ccc(O)nc1 + O[N+](=O)[O-] (nitric acid) ⇌ Cc1cnc(O)cc1[N+](=O)[O-] + O (water)                                        nitration of the aromatic ring with nitric acid  -1.144